# Computed conformers (gas phase, atoms numbered as in the SMILES, hydrogens last, ±0.4 kJ/mol)

## C=C/C=C\C(=O)COC(C)=O

conformer: shape, ΔE (kJ/mol)
1: C1-C2-C3-C4 -180°; C3-C4-C5-O6 0°; C4-C5-C7-O8 180°; C5-C7-O8-C9 -74°; C7-O8-C9-C10 171°, 0.0
2: C1-C2-C3-C4 180°; C3-C4-C5-O6 -13°; C4-C5-C7-O8 -22°; C5-C7-O8-C9 -70°; C7-O8-C9-C10 -179°, 4.6
3: C1-C2-C3-C4 -180°; C3-C4-C5-O6 5°; C4-C5-C7-O8 29°; C5-C7-O8-C9 -171°; C7-O8-C9-C10 -179°, 7.3
4: C1-C2-C3-C4 -180°; C3-C4-C5-O6 -1°; C4-C5-C7-O8 -180°; C5-C7-O8-C9 180°; C7-O8-C9-C10 -180°, 8.6
5: C1-C2-C3-C4 -177°; C3-C4-C5-O6 -125°; C4-C5-C7-O8 -171°; C5-C7-O8-C9 71°; C7-O8-C9-C10 -174°, 9.2

## CC#C[C@H](O)CC(C)=O

1: C3-C4-O5-H14 -65°; C3-C4-C6-C7 64°; C4-C6-C7-C8 -160°; hydrogen bond O5-H···O9 2.03 Å, 0.0
2: C3-C4-O5-H14 173°; C3-C4-C6-C7 -177°; C4-C6-C7-C8 176°; hydrogen bond O5-H···O9 2.10 Å, 0.3
3: C3-C4-O5-H14 47°; C3-C4-C6-C7 -70°; C4-C6-C7-C8 161°, 7.8
4: C3-C4-O5-H14 46°; C3-C4-C6-C7 -69°; C4-C6-C7-C8 160°, 7.8
5: C3-C4-O5-H14 47°; C3-C4-C6-C7 -66°; C4-C6-C7-C8 129°, 8.6